## Acidities, computed (gas phase, 298.15 K, machine-learned potential, ±0.02 eV)

### C#CCC(=O)c1cccc(F)c1

ion formed	atom	deprotonation enthalpy (eV)
C#C[CH-]C(=O)c1cccc(F)c1	C	14.839
[C-]#CCC(=O)c1cccc(F)c1	C	15.988

### O=Cc1cccc(NC(=O)CCO)c1

ion formed	atom	deprotonation enthalpy (eV)
O=Cc1cccc([N-]C(=O)CCO)c1	N	14.490
O=Cc1cccc(NC(=O)[CH-]CO)c1	C	15.395